Calculated tautomeric equilibria (gas phase, 298.15 K, from a machine-learned potential, ±0.02 eV)

{"tautomer_a": "CC(=O)Oc1cnc(C2CC2)nc1", "tautomer_b": "C=C(O)Oc1cnc(C2CC2)nc1", "delta_h_a_to_b_ev": 1.141, "delta_g_a_to_b_ev": 1.168}